Calculated conformers (gas phase, atoms numbered as in the SMILES, hydrogens last, ±0.004 eV)

CSc1cocc1S:

conformer,shape,relative energy (eV)
1,C1-S2-C3-C4 109°; C6-C7-S8-H14 154°,0.000
2,C1-S2-C3-C4 -3°; C6-C7-S8-H14 117°,0.048
3,C1-S2-C3-C4 -108°; C6-C7-S8-H14 11°,0.073

CSc1cocc1SC:

conformer,shape,relative energy (eV)
1,C1-S2-C3-C4 -113°; C6-C7-S8-C9 -112°,0.000
2,C1-S2-C3-C4 -109°; C6-C7-S8-C9 4°,0.039

Cc1cocc1C(C)C:

conformer,shape,relative energy (eV)
1,C5-C6-C7-C8 -111°,0.000
2,C5-C6-C7-C8 -62°,0.015
3,C5-C6-C7-C8 -117°,0.060

Cc1cocc1C(N)=O:

conformer,shape,relative energy (eV)
1,C5-C6-C7-N8 18°; C6-C7-N8-H15 25°,0.000
2,C5-C6-C7-N8 -178°; C6-C7-N8-H15 173°,0.022

Cc1cocc1CO:

conformer,shape,relative energy (eV)
1,C5-C6-C7-O8 -113°; C6-C7-O8-H16 52°,0.000
2,C5-C6-C7-O8 116°; C6-C7-O8-H16 174°,0.056
3,C5-C6-C7-O8 -96°; C6-C7-O8-H16 -32°,0.068
4,C5-C6-C7-O8 1°; C6-C7-O8-H16 -179°,0.074

Clc1cocc1Cc1ccccc1:

conformer,shape,relative energy (eV)
1,C5-C6-C7-C8 -90°; C6-C7-C8-C9 -84°,0.000
2,C5-C6-C7-C8 -84°; C6-C7-C8-C9 -61°,0.003